Calculated isomers of C19H25N3O2 (gas phase, 298.15 K, ±0.3 kcal/mol)

isomer: enthalpy above the lowest of these (kcal/mol)
C#C[C@@]1(C(=O)Nc2cccnc2)CCC[C@@]2(OC)CCNC[C@@H]2C1: 0.0
C#C[C@@]1(C(=O)Nc2cccnc2)CCC[C@]2(OC)CCNC[C@@H]2C1: 0.8
C#C[C@@]1(C(=O)Nc2cccnc2)CCC[C@@]2(OC)CCNC[C@H]2C1: 3.0
C#C[C@@]1(C(=O)Nc2cccnc2)CCC[C@]2(OC)CCNC[C@H]2C1: 4.1